# Computed geometry (isolated molecules, Å, at the energy minimum)

29
C11H16O2
H -2.3649 -2.2863 0.0679
H -2.3585 -1.0957 3.0515
H -0.1969 -0.0757 2.2962
H 0.9555 -2.0410 2.5292
H -0.7210 2.4345 -1.0025
H 0.7733 -0.1352 -0.4339
H 2.2431 0.7758 -3.4167
C -3.3487 0.2511 1.7795
C 0.4176 -2.4666 1.6923
H 4.4092 1.5727 -2.4818
H 0.9908 1.1492 0.7478
C 0.1576 1.8116 -1.1187
H -3.2851 0.9068 0.9243
H 0.6866 -3.4674 1.3835
O -0.9625 0.5362 0.4878
C -1.2904 -2.3066 -0.1167
C 0.3288 0.7821 -0.0463
O 2.8576 0.6016 -1.4033
C -0.5396 -1.7803 1.0671
H -0.9882 -3.3258 -0.3472
C 2.2136 1.3030 -2.4680
C -2.2874 -0.4356 2.1949
C 0.9568 2.0231 -2.1653
C 3.4982 1.7640 -1.9303
H -1.1102 -1.6798 -0.9909
H 0.6903 2.7956 -2.8773
C -0.9342 -0.3978 1.5471
H 3.5032 2.6177 -1.2651
H -4.2946 0.1688 2.2948
SMILES: C=C[C@H](OC/C=C\[C@H]1CO1)C(=C)C